**Reaction enthalpies from bond strengths, computed (gas phase, 298.15 K, bond dissociation enthalpies in kcal/mol, machine-learned potential, ±0.5 kcal/mol)**

COP(=O)(OC)OCN + ammonia (N) → hydrazine (NN) + trimethyl phosphate (COP(=O)(OC)OC); broken N-C in COP(=O)(OC)OCN 93.1, N-H in ammonia (N) 107.2; formed N-N in hydrazine (NN) 65.4, C-H in trimethyl phosphate (COP(=O)(OC)OC) 99.8; ΔH 200.3 - 165.2 = 35.1 kcal/mol

COP(=O)(OC)OCN(C)C + hydrogen ([H][H]) → dimethylamine (CNC) + trimethyl phosphate (COP(=O)(OC)OC); broken N-C in COP(=O)(OC)OCN(C)C 85.4, H-H in hydrogen ([H][H]) 104.1; formed N-H in dimethylamine (CNC) 93.8, C-H in trimethyl phosphate (COP(=O)(OC)OC) 99.8; ΔH 189.5 - 193.6 = -4.1 kcal/mol